**Conformers (calculated, isolated molecules, atoms numbered as in the SMILES, hydrogens last, ±0.1 kcal/mol)**

COC[C@H]1C(=O)N[C@H]1C1CC1:

conformer	shape	energy above the lowest (kcal/mol)
1	C1-O2-C3-C4 179°; O2-C3-C4-C5 -179°; N7-C8-C9-C10 -167°	0.00
2	C1-O2-C3-C4 173°; O2-C3-C4-C5 -43°; N7-C8-C9-C10 -164°	0.44
3	C1-O2-C3-C4 100°; O2-C3-C4-C5 -40°; N7-C8-C9-C10 -161°	0.66
4	C1-O2-C3-C4 -73°; O2-C3-C4-C5 93°; N7-C8-C9-C10 -162°	1.25

O=[N+]([O-])[C@]1(Cl)C[C@@H](C(F)(F)F)NCCCS1:

conformer	shape	energy above the lowest (kcal/mol)
1	O1-N2-C4-Cl5 -95°; C6-C7-C8-F9 -60°	0.00
2	O1-N2-C4-Cl5 89°; C6-C7-C8-F9 58°	1.81
3	O1-N2-C4-Cl5 41°; C6-C7-C8-F9 -175°	2.11
4	O1-N2-C4-Cl5 -67°; C6-C7-C8-F9 -56°	2.86
5	O1-N2-C4-Cl5 -78°; C6-C7-C8-F9 -177°	3.94

CC(C)CS(=O)(=O)[C@H]1COCO[C@@H]2NCCC[C@]2(CO)C1:

conformer	shape	energy above the lowest (kcal/mol)
1	C1-C2-C4-S5 73°; C2-C4-S5-O6 55°; C4-S5-C8-C9 -73°; C17-C18-C19-O20 174°; C18-C19-O20-H46 -90°; O12 on C13 axial; C19 on C18 axial; C21 on C18 equatorial	0.00
2	C1-C2-C4-S5 -68°; C2-C4-S5-O6 80°; C4-S5-C8-C9 168°; C17-C18-C19-O20 -58°; C18-C19-O20-H46 -85°; O12 on C13 axial; C19 on C18 axial; C21 on C18 equatorial	0.14
3	C1-C2-C4-S5 -68°; C2-C4-S5-O6 82°; C4-S5-C8-C9 -70°; C17-C18-C19-O20 -61°; C18-C19-O20-H46 170°; O12 on C13 axial; C19 on C18 axial; C21 on C18 equatorial	0.42
4	C1-C2-C4-S5 163°; C2-C4-S5-O6 69°; C4-S5-C8-C9 62°; C17-C18-C19-O20 179°; C18-C19-O20-H46 77°; O12 on C13 axial; C19 on C18 axial; C21 on C18 equatorial	0.76
5	C1-C2-C4-S5 -68°; C2-C4-S5-O6 -172°; C4-S5-C8-C9 -55°; C17-C18-C19-O20 176°; C18-C19-O20-H46 -91°; O12 on C13 axial; C19 on C18 axial; C21 on C18 equatorial	1.22

CC(C)CS(=O)(=O)[C@H]1COCO[C@@H]2NCCC[C@@]2(CO)C1:

conformer	shape	energy above the lowest (kcal/mol)
1	C1-C2-C4-S5 160°; C2-C4-S5-O6 169°; C4-S5-C8-C9 162°; C17-C18-C19-O20 61°; C18-C19-O20-H46 -77°; O12 on C13 equatorial; C19 on C18 axial; C21 on C18 equatorial	0.00
2	C1-C2-C4-S5 173°; C2-C4-S5-O6 84°; C4-S5-C8-C9 169°; C17-C18-C19-O20 -57°; C18-C19-O20-H46 -45°; O12 on C13 equatorial; C19 on C18 axial; C21 on C18 equatorial; hydrogen bond O20-H···N14 1.97 Å	0.32
3	C1-C2-C4-S5 70°; C2-C4-S5-O6 52°; C4-S5-C8-C9 163°; C17-C18-C19-O20 -59°; C18-C19-O20-H46 -43°; O12 on C13 equatorial; C19 on C18 axial; C21 on C18 equatorial; hydrogen bond O20-H···N14 1.95 Å	0.37
4	C1-C2-C4-S5 165°; C2-C4-S5-O6 -56°; C4-S5-C8-C9 166°; C17-C18-C19-O20 65°; C18-C19-O20-H46 -167°; O12 on C13 equatorial; C19 on C18 axial; C21 on C18 equatorial	0.57
5	C1-C2-C4-S5 65°; C2-C4-S5-O6 17°; C4-S5-C8-C9 157°; C17-C18-C19-O20 -178°; C18-C19-O20-H46 54°; O12 on C13 equatorial; C19 on C18 axial; C21 on C18 equatorial; hydrogen bond O20-H···O12 2.09 Å	0.87

C[S@](=O)[C@H]1CCC=C[C@H]1CC#N:

conformer	shape	energy above the lowest (kcal/mol)
1	C1-S2-C4-C5 74°; C8-C9-C10-C11 -56°	0.00
2	C1-S2-C4-C5 165°; C8-C9-C10-C11 -152°	0.65
3	C1-S2-C4-C5 -43°; C8-C9-C10-C11 61°	0.76
4	C1-S2-C4-C5 98°; C8-C9-C10-C11 174°	0.81
5	C1-S2-C4-C5 68°; C8-C9-C10-C11 53°	1.36

C1=CC(C2CC2)C=C1:

conformer	shape	energy above the lowest (kcal/mol)
1	C2-C3-C4-C5 -87°	0.00
2	C2-C3-C4-C5 35°	0.68